**Heats of reaction, computed (gas phase, 298.15 K, ±3 kJ/mol)**

| reaction | ΔH (kJ/mol) | ΔG (kJ/mol) | log10 K |
| --- | --- | --- | --- |
| COc1coc(C#N)n1 + O[N+](=O)[O-] -> COc1nc(C#N)oc1[N+](=O)[O-] + O | -84 | -78 | 13.7 |
| COc1coc(C#N)n1 + O -> COc1coc(C(N)=O)n1 | -101 | -53 | 9.3 |
| COc1coc(C#N)n1 + ClCl -> COc1nc(C#N)oc1Cl + Cl | -100 | -99 | 17.3 |
| COc1coc(C#N)n1 + C -> C#N + COc1coc(C)n1 | -5 | -9 | 1.6 |
| COc1coc(C#N)n1 + ClCl -> N#Cc1nc(OCCl)co1 + Cl | -122 | -118 | 20.7 |
| CCC=CCCl + Br -> CCC(Br)CCCl | -79 | -31 | 5.5 |
| CCC=CCCl + Cl -> CCCC(Cl)CCl | -65 | -19 | 3.4 |
| CCC=CCCl + ClCl -> ClCC=CCCCl + Cl | -119 | -116 | 20.2 |
| CCC=CCCl + C -> C=CCCl + CCC | 22 | 17 | -3.0 |
| CCC=CCCl + C=CC=C -> CCC1CC=CCC1CCl | -164 | -99 | 17.3 |
| CCC=CCCl + O -> CCCC(O)CCl | -50 | -1 | 0.2 |
| CCC=CCCl + Cl -> CCC(Cl)CCCl | -72 | -24 | 4.2 |
| CCC=CCCl + [H][H] -> CCCCCCl | -121 | -84 | 14.7 |
| CSc1cccc(S)n1 + ClCl -> Sc1cccc(SCCl)n1 + Cl | -109 | -105 | 18.4 |
| CSc1cccc(S)n1 + ClCl -> CSc1cc(Cl)cc(S)n1 + Cl | -121 | -119 | 20.9 |
| CSc1cccc(S)n1 + OO -> CS(=O)c1cccc(S)n1 + O | -204 | -197 | 34.5 |
| CSc1cccc(S)n1 + ClCl -> CSc1ccc(Cl)c(S)n1 + Cl | -118 | -115 | 20.1 |
| CSc1cccc(S)n1 + O[N+](=O)[O-] -> CSc1ccc([N+](=O)[O-])c(S)n1 + O | -109 | -101 | 17.7 |
| CSc1cccc(S)n1 + O[N+](=O)[O-] -> CSc1cc([N+](=O)[O-])cc(S)n1 + O | -115 | -109 | 19.2 |
| ON1CCNCC1 + ClCl -> ON1CCNC(Cl)C1 + Cl | -145 | -142 | 24.9 |
| ON1CCNCC1 + ClCl -> ON1CCNCC1Cl + Cl | -147 | -143 | 25.0 |
| Fc1cc(S)on1 + O[N+](=O)[O-] -> O=[N+]([O-])c1c(F)noc1S + O | -94 | -84 | 14.7 |
| Fc1cc(S)on1 + ClCl -> Fc1noc(S)c1Cl + Cl | -97 | -93 | 16.3 |
| COCc1cnc[nH]1 + ClCl -> ClCOCc1cnc[nH]1 + Cl | -135 | -131 | 23.0 |
| COCc1cnc[nH]1 + C -> COC + Cc1cnc[nH]1 | 21 | 15 | -2.6 |
| COCc1cnc[nH]1 + ClCl -> COCc1[nH]cnc1Cl + Cl | -119 | -116 | 20.4 |
| COCc1cnc[nH]1 + ClCl -> COC(Cl)c1cnc[nH]1 + Cl | -136 | -133 | 23.4 |
| COCc1cnc[nH]1 + ClCl -> COCc1cnc(Cl)[nH]1 + Cl | -115 | -113 | 19.8 |
| COCc1cnc[nH]1 + O[N+](=O)[O-] -> COCc1[nH]cnc1[N+](=O)[O-] + O | -127 | -121 | 21.1 |
| COCc1cnc[nH]1 + O[N+](=O)[O-] -> COCc1cnc([N+](=O)[O-])[nH]1 + O | -111 | -104 | 18.3 |
| CC(=O)NC(C)=S + ClCl -> CC(=S)NC(=O)CCl + Cl | -105 | -101 | 17.6 |
| CC(=O)NC(C)=S + ClCl -> CC(=O)NC(=S)CCl + Cl | -100 | -97 | 17.0 |
| CC(=O)NC(C)=S + C -> CC + CC(=S)NC=O | 38 | 38 | -6.6 |